Conformers, calculated (isolated molecules, atoms numbered as in the SMILES, hydrogens last, ±0.4 kJ/mol)

C/C=C\C(=O)OCc1ccc(Cl)cc1

conformer  shape                                                                  relative energy (kJ/mol)
1          C2-C3-C4-O5 -5°; C3-C4-O6-C7 -178°; C4-O6-C7-C8 84°; O6-C7-C8-C9 82°   0.0
2          C2-C3-C4-O5 -1°; C3-C4-O6-C7 179°; C4-O6-C7-C8 -86°; O6-C7-C8-C9 96°   0.0
3          C2-C3-C4-O5 -1°; C3-C4-O6-C7 -180°; C4-O6-C7-C8 180°; O6-C7-C8-C9 89°  3.0
4          C2-C3-C4-O5 1°; C3-C4-O6-C7 -179°; C4-O6-C7-C8 176°; O6-C7-C8-C9 128°  3.3

CC/C=C/C(=O)OCC

conformer  shape                                                                    relative energy (kJ/mol)
1          C1-C2-C3-C4 0°; C3-C4-C5-O6 0°; C4-C5-O7-C8 180°; C5-O7-C8-C9 180°       0.0
2          C1-C2-C3-C4 -1°; C3-C4-C5-O6 -1°; C4-C5-O7-C8 179°; C5-O7-C8-C9 -83°     0.3
3          C1-C2-C3-C4 119°; C3-C4-C5-O6 0°; C4-C5-O7-C8 180°; C5-O7-C8-C9 180°     0.6
4          C1-C2-C3-C4 118°; C3-C4-C5-O6 -1°; C4-C5-O7-C8 179°; C5-O7-C8-C9 -83°    0.9
5          C1-C2-C3-C4 118°; C3-C4-C5-O6 179°; C4-C5-O7-C8 -180°; C5-O7-C8-C9 180°  2.8

CC/C=C\C(=O)OCC

conformer  shape                                                                   relative energy (kJ/mol)
1          C1-C2-C3-C4 100°; C3-C4-C5-O6 -10°; C4-C5-O7-C8 180°; C5-O7-C8-C9 179°  0.0
2          C1-C2-C3-C4 99°; C3-C4-C5-O6 -10°; C4-C5-O7-C8 -179°; C5-O7-C8-C9 83°   0.4
3          C1-C2-C3-C4 91°; C3-C4-C5-O6 -9°; C4-C5-O7-C8 178°; C5-O7-C8-C9 -83°    0.4
4          C1-C2-C3-C4 -98°; C3-C4-C5-O6 12°; C4-C5-O7-C8 -179°; C5-O7-C8-C9 83°   0.5
5          C1-C2-C3-C4 97°; C3-C4-C5-O6 163°; C4-C5-O7-C8 -180°; C5-O7-C8-C9 176°  5.6

CC/C=C/C(=O)OCC(=O)O

conformer  shape                                                                                     relative energy (kJ/mol)
1          C1-C2-C3-C4 0°; C3-C4-C5-O6 0°; C4-C5-O7-C8 177°; C5-O7-C8-C9 -75°; O7-C8-C9-O10 -5°      0.0
2          C1-C2-C3-C4 119°; C3-C4-C5-O6 0°; C4-C5-O7-C8 -178°; C5-O7-C8-C9 75°; O7-C8-C9-O10 5°     0.6
3          C1-C2-C3-C4 1°; C3-C4-C5-O6 180°; C4-C5-O7-C8 177°; C5-O7-C8-C9 -73°; O7-C8-C9-O10 -8°    2.5
4          C1-C2-C3-C4 120°; C3-C4-C5-O6 178°; C4-C5-O7-C8 177°; C5-O7-C8-C9 -74°; O7-C8-C9-O10 -7°  2.8
5          C1-C2-C3-C4 1°; C3-C4-C5-O6 1°; C4-C5-O7-C8 -180°; C5-O7-C8-C9 70°; O7-C8-C9-O10 -167°    3.0

CC/C=C\C(=O)OCC(=O)O

conformer  shape                                                                                     relative energy (kJ/mol)
1          C1-C2-C3-C4 -88°; C3-C4-C5-O6 4°; C4-C5-O7-C8 -176°; C5-O7-C8-C9 72°; O7-C8-C9-O10 7°     0.0
2          C1-C2-C3-C4 96°; C3-C4-C5-O6 -14°; C4-C5-O7-C8 -177°; C5-O7-C8-C9 74°; O7-C8-C9-O10 3°    0.1
3          C1-C2-C3-C4 -100°; C3-C4-C5-O6 11°; C4-C5-O7-C8 -176°; C5-O7-C8-C9 75°; O7-C8-C9-O10 5°   0.2
4          C1-C2-C3-C4 99°; C3-C4-C5-O6 -11°; C4-C5-O7-C8 179°; C5-O7-C8-C9 -70°; O7-C8-C9-O10 168°  3.2
5          C1-C2-C3-C4 -104°; C3-C4-C5-O6 7°; C4-C5-O7-C8 180°; C5-O7-C8-C9 -71°; O7-C8-C9-O10 170°  3.4

CC/C=C\C(=O)OCC(F)F

conformer  shape                                                                                       relative energy (kJ/mol)
1          C1-C2-C3-C4 98°; C3-C4-C5-O6 -9°; C4-C5-O7-C8 -179°; C5-O7-C8-C9 -79°; O7-C8-C9-F10 -178°   0.0
2          C1-C2-C3-C4 96°; C3-C4-C5-O6 -11°; C4-C5-O7-C8 178°; C5-O7-C8-C9 79°; O7-C8-C9-F10 178°     0.0
3          C1-C2-C3-C4 114°; C3-C4-C5-O6 -4°; C4-C5-O7-C8 -180°; C5-O7-C8-C9 -180°; O7-C8-C9-F10 174°  2.1
4          C1-C2-C3-C4 119°; C3-C4-C5-O6 1°; C4-C5-O7-C8 179°; C5-O7-C8-C9 -176°; O7-C8-C9-F10 -174°   2.2
5          C1-C2-C3-C4 99°; C3-C4-C5-O6 -10°; C4-C5-O7-C8 180°; C5-O7-C8-C9 -179°; O7-C8-C9-F10 59°    6.1